Bonds broken and formed, computed (isolated molecules, 298.15 K, bond dissociation enthalpies in kcal/mol, ±0.5 kcal/mol)

CC(=O)OC(C)CCS + C -> CC(C)=O + CC(O)CCS; broken C-O in CC(=O)OC(C)CCS 101.1, C-H in C 104.7; formed C-C in CC(C)=O 84.2, O-H in CC(O)CCS 105.7; ΔH 205.8 - 189.9 = 15.9 kcal/mol

CC(=O)OCCC(C)CO + S -> CC(=O)OCS + CC(C)CO; broken C-C in CC(=O)OCCC(C)CO 90.3, S-H in S 90.9; formed C-S in CC(=O)OCS 74.6, C-H in CC(C)CO 101.5; ΔH 181.2 - 176.1 = 5.1 kcal/mol

CC(=O)OCCC(C)Cl + S -> CS + CC(Cl)CCOC=O; broken C-C in CC(=O)OCCC(C)Cl 94.3, S-H in S 90.9; formed C-S in CS 74.4, C-H in CC(Cl)CCOC=O 99.0; ΔH 185.2 - 173.4 = 11.8 kcal/mol

CC(=O)OCCC(C)N(C)C + F -> CF + CC(=O)OCCCN(C)C; broken C-C in CC(=O)OCCC(C)N(C)C 79.7, F-H in F 136.3; formed C-F in CF 110.3, C-H in CC(=O)OCCCN(C)C 91.3; ΔH 216.0 - 201.6 = 14.4 kcal/mol